Calculated conformers (gas phase, atoms numbered as in the SMILES, hydrogens last, ±0.1 kcal/mol):

C[Si](C)(C)OCN(OC(F)F)[C@](CO)(C(N)=O)c1ccccc1

conformer: shape | energy above the lowest (kcal/mol)
1: C1-Si2-O5-C6 166°; Si2-O5-C6-N7 85°; O5-C6-N7-O8 79°; C6-N7-O8-C9 -97°; N7-O8-C9-F10 162°; hydrogen bond O14-H···O17 2.01 Å; hydrogen bond N16-H···O8 2.00 Å | 0.00
2: C1-Si2-O5-C6 62°; Si2-O5-C6-N7 -140°; O5-C6-N7-O8 75°; C6-N7-O8-C9 -109°; N7-O8-C9-F10 163°; hydrogen bond O14-H···O17 1.99 Å | 1.46
3: C1-Si2-O5-C6 171°; Si2-O5-C6-N7 -142°; O5-C6-N7-O8 69°; C6-N7-O8-C9 -101°; N7-O8-C9-F10 151°; hydrogen bond N16-H···O14 1.88 Å | 1.81
4: C1-Si2-O5-C6 31°; Si2-O5-C6-N7 94°; O5-C6-N7-O8 74°; C6-N7-O8-C9 -98°; N7-O8-C9-F10 172°; hydrogen bond O14-H···O17 2.16 Å | 3.31
5: C1-Si2-O5-C6 61°; Si2-O5-C6-N7 -157°; O5-C6-N7-O8 81°; C6-N7-O8-C9 -97°; N7-O8-C9-F10 123° | 4.43

CSCNc1cccc(C(C)(C)C)c1

1: C1-S2-C3-N4 -60°; S2-C3-N4-C5 -60°; C3-N4-C5-C6 163°; C8-C9-C10-C11 -178° | 0.00
2: C1-S2-C3-N4 -60°; S2-C3-N4-C5 -60°; C3-N4-C5-C6 -21°; C8-C9-C10-C11 -1° | 0.28
3: C1-S2-C3-N4 59°; S2-C3-N4-C5 84°; C3-N4-C5-C6 162°; C8-C9-C10-C11 -1° | 0.41
4: C1-S2-C3-N4 -69°; S2-C3-N4-C5 -174°; C3-N4-C5-C6 -20°; C8-C9-C10-C11 180° | 0.54
5: C1-S2-C3-N4 -70°; S2-C3-N4-C5 -174°; C3-N4-C5-C6 162°; C8-C9-C10-C11 -2° | 0.58

O=C[C@H]1NCC[C@@]1(O)OCc1ccncc1

1: O1-C2-C3-N4 -177°; C6-C7-O8-H24 -165°; C6-C7-O9-C10 -63°; C7-O9-C10-C11 100°; O9-C10-C11-C12 -151°; hydrogen bond O8-H···O1 2.27 Å | 0.00
2: O1-C2-C3-N4 -176°; C6-C7-O8-H24 -169°; C6-C7-O9-C10 -76°; C7-O9-C10-C11 -92°; O9-C10-C11-C12 -26° | 0.26
3: O1-C2-C3-N4 0°; C6-C7-O8-H24 179°; C6-C7-O9-C10 -58°; C7-O9-C10-C11 103°; O9-C10-C11-C12 28° | 0.54
4: O1-C2-C3-N4 143°; C6-C7-O8-H24 -174°; C6-C7-O9-C10 -72°; C7-O9-C10-C11 -94°; O9-C10-C11-C12 -26° | 0.92
5: O1-C2-C3-N4 -175°; C6-C7-O8-H24 -163°; C6-C7-O9-C10 -77°; C7-O9-C10-C11 165°; O9-C10-C11-C12 -101°; hydrogen bond O8-H···O1 2.22 Å | 1.01

COC(=O)[C@H]1CCC[C@H]1B(O)O

1: C1-O2-C3-O4 -2°; O2-C3-C5-C6 -78°; C8-C9-B10-O11 -120°; C9-B10-O11-H24 180°; C9-B10-O12-H25 3° | 0.00
2: C1-O2-C3-O4 -2°; O2-C3-C5-C6 150°; C8-C9-B10-O11 131°; C9-B10-O11-H24 -6°; C9-B10-O12-H25 2° | 0.44
3: C1-O2-C3-O4 -1°; O2-C3-C5-C6 63°; C8-C9-B10-O11 -15°; C9-B10-O11-H24 -179°; C9-B10-O12-H25 -180° | 0.77
4: C1-O2-C3-O4 -3°; O2-C3-C5-C6 169°; C8-C9-B10-O11 -157°; C9-B10-O11-H24 -178°; C9-B10-O12-H25 179° | 2.04
5: C1-O2-C3-O4 1°; O2-C3-C5-C6 -103°; C8-C9-B10-O11 -18°; C9-B10-O11-H24 -177°; C9-B10-O12-H25 179° | 2.39

COC(=O)[C@H]1CCC[C@@H]1B(O)O

1: C1-O2-C3-O4 -1°; O2-C3-C5-C6 55°; C8-C9-B10-O11 179°; C9-B10-O11-H24 2°; C9-B10-O12-H25 180°; hydrogen bond O11-H···O4 1.89 Å | 0.00
2: C1-O2-C3-O4 0°; O2-C3-C5-C6 -12°; C8-C9-B10-O11 27°; C9-B10-O11-H24 -2°; C9-B10-O12-H25 -3°; hydrogen bond O12-H···O4 1.85 Å | 3.10
3: C1-O2-C3-O4 -2°; O2-C3-C5-C6 171°; C8-C9-B10-O11 -62°; C9-B10-O11-H24 -180°; C9-B10-O12-H25 -179° | 5.99
4: C1-O2-C3-O4 1°; O2-C3-C5-C6 -38°; C8-C9-B10-O11 -73°; C9-B10-O11-H24 179°; C9-B10-O12-H25 -179° | 7.16

O=C(O)CC(=O)CCCO

1: O1-C2-O3-H11 170°; O1-C2-C4-C5 -141°; C2-C4-C5-O6 -47°; C4-C5-C7-C8 -112°; C5-C7-C8-C9 68°; hydrogen bond O3-H···O6 1.80 Å | 0.00
2: O1-C2-O3-H11 1°; O1-C2-C4-C5 6°; C2-C4-C5-O6 -122°; C4-C5-C7-C8 -118°; C5-C7-C8-C9 -50°; hydrogen bond O10-H···O6 2.12 Å | 1.22
3: O1-C2-O3-H11 0°; O1-C2-C4-C5 9°; C2-C4-C5-O6 106°; C4-C5-C7-C8 -175°; C5-C7-C8-C9 71° | 1.26
4: O1-C2-O3-H11 174°; O1-C2-C4-C5 -157°; C2-C4-C5-O6 -26°; C4-C5-C7-C8 -85°; C5-C7-C8-C9 175°; hydrogen bond O3-H···O6 1.75 Å | 1.56
5: O1-C2-O3-H11 0°; O1-C2-C4-C5 3°; C2-C4-C5-O6 104°; C4-C5-C7-C8 164°; C5-C7-C8-C9 -179° | 1.88